**Calculated bond lengths and angles (gas phase, atoms numbered as in the SMILES, hydrogens last)**

S=C(CCl)Cc1ccccc1

bond,length (Å)
S1=C2,1.621
C2-C3,1.504
C3-Cl4,1.791
C2-C5,1.507
C5-C6,1.512
C6:C7,1.393
C7:C8,1.392
C8:C9,1.390
C9:C10,1.392
C10:C11,1.390
C11:C6,1.395

angle,value (degrees)
S1-C2-C3,120.1
S1-C2-C5,123.2
C3-C2-C5,116.6
C2-C3-Cl4,111.4
C2-C5-C6,110.3
C5-C6-C7,121.1
C5-C6-C11,119.7
C7-C6-C11,119.1
C6-C7-C8,120.4
C7-C8-C9,120.1
C8-C9-C10,119.7
C9-C10-C11,120.1
C10-C11-C6,120.5

S=C(CCl)c1ccc(Cl)cc1

bond,length (Å)
S1=C2,1.631
C2-C3,1.508
C3-Cl4,1.790
C2-C5,1.474
C5:C6,1.401
C6:C7,1.388
C7:C8,1.387
C8-Cl9,1.726
C8:C10,1.391
C10:C11,1.383
C11:C5,1.401

angle,value (degrees)
S1-C2-C3,118.1
S1-C2-C5,123.8
C3-C2-C5,118.1
C2-C3-Cl4,110.8
C2-C5-C6,121.2
C2-C5-C11,120.4
C6-C5-C11,118.3
C5-C6-C7,121.0
C6-C7-C8,119.2
C7-C8-Cl9,119.5
C7-C8-C10,121.0
Cl9-C8-C10,119.4
C8-C10-C11,119.2
C10-C11-C5,121.2

S=C(CCl)c1ccccc1

bond,length (Å)
S1=C2,1.631
C2-C3,1.508
C3-Cl4,1.790
C2-C5,1.475
C5:C6,1.401
C6:C7,1.389
C7:C8,1.389
C8:C9,1.393
C9:C10,1.385
C10:C5,1.401

angle,value (degrees)
S1-C2-C3,118.0
S1-C2-C5,123.9
C3-C2-C5,118.1
C2-C3-Cl4,110.9
C2-C5-C6,121.0
C2-C5-C10,120.4
C6-C5-C10,118.6
C5-C6-C7,120.6
C6-C7-C8,120.2
C7-C8-C9,119.7
C8-C9-C10,120.2
C9-C10-C5,120.7